**Computed effects of one substituent (gas phase, 298.15 K, from a machine-learned potential, ±0.6 kcal/mol)**

Bond dissociation enthalpy

substituent: molecule; product; bond dissociation enthalpy (kcal/mol)
- cyclobutyl: N#CCCC(=O)SCC1CCC1; [CH2]CC#N + O=[C]SCC1CCC1; 83.2
- fluoromethyl: N#CCCC(=O)SCCF; [CH2]CC#N + O=[C]SCCF; 83.7
- methylthio: CSCSC(=O)CCC#N; CSCS[C]=O + [CH2]CC#N; 83.8
- acetyl: CC(=O)CSC(=O)CCC#N; CC(=O)CS[C]=O + [CH2]CC#N; 84.8
- carbamoyl: N#CCCC(=O)SCC(N)=O; [CH2]CC#N + NC(=O)CS[C]=O; 85.0

Deprotonation enthalpy

substituent: molecule; product; deprotonation enthalpy (kcal/mol)
- methylsulfonyl: CS(=O)(=O)c1cccc(NC(=O)CCN)c1; CS(=O)(=O)c1cccc(NC(=O)[CH-]CN)c1; 357.3
- formyl: NCCC(=O)Nc1cccc(C=O)c1; NC[CH-]C(=O)Nc1cccc(C=O)c1; 360.6
- ethynyl: C#Cc1cccc(NC(=O)CCN)c1; C#Cc1cccc(NC(=O)[CH-]CN)c1; 361.7
- methoxycarbonyl: COC(=O)c1cccc(NC(=O)CCN)c1; COC(=O)c1cccc(NC(=O)[CH-]CN)c1; 361.8
- acetoxy: CC(=O)Oc1cccc(NC(=O)CCN)c1; CC(=O)Oc1cccc(NC(=O)[CH-]CN)c1; 362.2

Proton affinity

substituent: molecule; product; proton affinity (kcal/mol)
- nitro: CN(C[N+](=O)[O-])C(=O)C[N+](=O)[O-]; CN(C[N+](=O)[O-])C(=[OH+])C[N+](=O)[O-]; 198.0
- methoxycarbonyl: COC(=O)CN(C)C(=O)C[N+](=O)[O-]; COC(=O)CN(C)C(=[OH+])C[N+](=O)[O-]; 211.9
- hydroxymethyl: CN(CCO)C(=O)C[N+](=O)[O-]; CN(CCO)C(=[OH+])C[N+](=O)[O-]; 214.6
- 4-aminophenyl: CN(Cc1ccc(N)cc1)C(=O)C[N+](=O)[O-]; CN(Cc1ccc(N)cc1)C(=[OH+])C[N+](=O)[O-]; 216.8
- acetamido: CC(=O)NCN(C)C(=O)C[N+](=O)[O-]; CC(=O)NCN(C)C(=[OH+])C[N+](=O)[O-]; 219.2